## Computed conformers (isolated molecules, atoms numbered as in the SMILES, hydrogens last, machine-learned potential, ±0.1 kcal/mol)

### COC(=O)c1ccn(C(N)=O)c1/C(S)=N\O

conformer	shape	relative energy (kcal/mol)
1	C1-O2-C3-O4 0°; O2-C3-C5-C6 3°; C7-N8-C9-N10 153°; N8-C9-N10-H22 -24°; N8-C12-C13-S14 -93°; hydrogen bond N10-H···O16 2.01 Å	0.00
2	C1-O2-C3-O4 0°; O2-C3-C5-C6 -10°; C7-N8-C9-N10 155°; N8-C9-N10-H22 -27°; N8-C12-C13-S14 -92°; hydrogen bond N10-H···O16 2.00 Å	0.08
3	C1-O2-C3-O4 2°; O2-C3-C5-C6 -175°; C7-N8-C9-N10 154°; N8-C9-N10-H22 -25°; N8-C12-C13-S14 -92°; hydrogen bond N10-H···O16 2.02 Å	0.24

### COC(=O)c1ccn([Si@](C)(CS)CC(=O)O)c1

conformer	shape	relative energy (kcal/mol)
1	C1-O2-C3-O4 0°; O2-C3-C5-C6 180°; C7-N8-Si9-C10 145°; N8-Si9-C11-S12 -173°; Si9-C11-S12-H28 75°	0.00
2	C1-O2-C3-O4 0°; O2-C3-C5-C6 0°; C7-N8-Si9-C10 171°; N8-Si9-C11-S12 175°; Si9-C11-S12-H28 63°	0.92
3	C1-O2-C3-O4 0°; O2-C3-C5-C6 -180°; C7-N8-Si9-C10 178°; N8-Si9-C11-S12 56°; Si9-C11-S12-H28 -55°	0.99
4	C1-O2-C3-O4 0°; O2-C3-C5-C6 -179°; C7-N8-Si9-C10 9°; N8-Si9-C11-S12 175°; Si9-C11-S12-H28 67°	1.10
5	C1-O2-C3-O4 0°; O2-C3-C5-C6 0°; C7-N8-Si9-C10 -137°; N8-Si9-C11-S12 179°; Si9-C11-S12-H28 -60°	1.50